Bond lengths and angles (calculated, isolated molecules, atoms numbered as in the SMILES, hydrogens last)

C=CO[C@@H](/C=C\[Si](C)(C)C)SC

bond: length (Å)
- C1=C2: 1.329
- C2-O3: 1.364
- O3-C4: 1.408
- C4-C5: 1.492
- C5=C6: 1.340
- C6-Si7: 1.881
- Si7-C8: 1.874
- Si7-C9: 1.869
- Si7-C10: 1.867
- C4-S11: 1.824
- S11-C12: 1.801

angle: value (degrees)
- C1-C2-O3: 121.3
- C2-O3-C4: 115.9
- O3-C4-C5: 109.2
- O3-C4-S11: 113.1
- C5-C4-S11: 110.9
- C4-C5-C6: 127.6
- C5-C6-Si7: 134.0
- C6-Si7-C8: 103.5
- C6-Si7-C9: 114.0
- C6-Si7-C10: 112.1
- C8-Si7-C9: 107.1
- C8-Si7-C10: 107.8
- C9-Si7-C10: 111.8
- C4-S11-C12: 99.4

C=CO[C@@H](/C=C/[Si](C)(C)C)[N+](=O)[O-]

bond: length (Å)
- C1=C2: 1.330
- C2-O3: 1.370
- O3-C4: 1.371
- C4-C5: 1.499
- C5=C6: 1.335
- C6-Si7: 1.869
- Si7-C8: 1.867
- Si7-C9: 1.865
- Si7-C10: 1.866
- C4-N11: 1.540
- N11=O12: 1.211
- N11-O13: 1.222

angle: value (degrees)
- C1-C2-O3: 127.5
- C2-O3-C4: 116.8
- O3-C4-C5: 111.6
- O3-C4-N11: 110.5
- C5-C4-N11: 106.4
- C4-C5-C6: 124.1
- C5-C6-Si7: 123.6
- C6-Si7-C8: 108.7
- C6-Si7-C9: 109.1
- C6-Si7-C10: 108.3
- C8-Si7-C9: 110.4
- C8-Si7-C10: 109.8
- C9-Si7-C10: 110.5
- C4-N11-O12: 118.4